Computed proton affinities of CC(CC#N)CN(C)C (isolated molecules, 298.15 K, from a machine-learned potential, ±0.5 kcal/mol):

ion formed: atom, proton affinity (kcal/mol)
CC(CC#N)C[NH+](C)C: N, 229.3